**Calculated proton affinities (gas phase, 298.15 K, from a machine-learned potential, ±0.02 eV)**

CCCNS(=O)(=O)CC(C)C

ion formed: atom, proton affinity (eV)
CCCNS(=O)(=[OH+])CC(C)C: O, 8.633

CCCNS(=O)(=O)CC(F)(F)F

CCCNS(=O)(=[OH+])CC(F)(F)F: O, 8.129

CCCNS(=O)(=O)CC(N)=O

CCCNS(=O)(=O)CC(N)=[OH+]: O, 9.121

CCCNS(=O)(=O)CCC

CCCNS(=O)(=[OH+])CCC: O, 8.638

CCCNS(=O)(=O)CCO

CCCNS(=O)(=[OH+])CCO: O, 8.843

CCCNS(=O)(=O)CCc1ccccc1

CCCNS(=O)(=[OH+])CCc1ccccc1: O, 8.710

CCCNS(=O)(=O)CN

CCCNS(=O)(=O)C[NH3+]: N, 9.118
CCCNS(=O)(=[OH+])CN: O, 8.670

CCCNS(=O)(=O)CO

CCCNS(=O)(=[OH+])CO: O, 8.360

CCCNS(=O)(=O)COC

CCCNS(=O)(=[OH+])COC: O, 8.479
CCCNS(=O)(=O)C[OH+]C: O, 8.274

CCCNS(=O)(=O)CS

CCCNS(=O)(=[OH+])CS: O, 8.410
CCCNS(=O)(=O)C[SH2+]: S, 8.051

CCCNS(=O)(=O)CS(C)(=O)=O

CCCNS(=O)(=O)CS(C)(=O)=[OH+]: O, 8.434
CCCNS(=O)(=[OH+])CS(C)(=O)=O: O, 8.402

CCCNS(=O)(=O)CSC

CCCNS(=O)(=[OH+])CSC: O, 8.582
CCCNS(=O)(=O)C[SH+]C: S, 8.535